Bond dissociation enthalpy by substituent, calculated (gas phase, 298.15 K, from a machine-learned potential, ±0.5 kcal/mol):

substituent: molecule, product, bond dissociation enthalpy (kcal/mol)
vinyl: C=CCOC(=O)NCCO, C=CCO[C]=O + [NH]CCO, 101.3
phenyl: O=C(NCCO)OCc1ccccc1, O=[C]OCc1ccccc1 + [NH]CCO, 101.6
H: COC(=O)NCCO, CO[C]=O + [NH]CCO, 101.6
acetoxy: CC(=O)OCOC(=O)NCCO, CC(=O)OCO[C]=O + [NH]CCO, 102.5
bromo: O=C(NCCO)OCBr, O=[C]OCBr + [NH]CCO, 103.0
benzyl: O=C(NCCO)OCCc1ccccc1, O=[C]OCCc1ccccc1 + [NH]CCO, 103.0
methoxycarbonyl: COC(=O)COC(=O)NCCO, COC(=O)CO[C]=O + [NH]CCO, 104.9
methylsulfonyl: CS(=O)(=O)COC(=O)NCCO, CS(=O)(=O)CO[C]=O + [NH]CCO, 105.4

methoxy: COC[SiH2]C1CO1, COC[SiH]C1CO1 + [H], 92.8
fluoromethyl: FCC[SiH2]C1CO1, FCC[SiH]C1CO1 + [H], 92.9
phenoxy: c1ccc(OC[SiH2]C2CO2)cc1, c1ccc(OC[SiH]C2CO2)cc1 + [H], 93.0
H: C[SiH2]C1CO1, C[SiH]C1CO1 + [H], 93.1
2-thienyl: c1csc(C[SiH2]C2CO2)c1, c1csc(C[SiH]C2CO2)c1 + [H], 93.2
cyano: N#CC[SiH2]C1CO1, N#CC[SiH]C1CO1 + [H], 93.3